## Bonds broken and formed, computed (gas phase, 298.15 K, bond dissociation enthalpies in kcal/mol, machine-learned potential, ±0.5 kcal/mol)

N#CC1COC(Cl)C1 + hydrogen ([H][H]) -> hydrogen chloride (Cl) + N#CC1CCOC1; broken Cl-C in N#CC1COC(Cl)C1 83.0, H-H in hydrogen ([H][H]) 104.1; formed Cl-H in hydrogen chloride (Cl) 103.0, C-H in N#CC1CCOC1 94.2; ΔH 187.1 - 197.2 = -10.1 kcal/mol

N#CC1COC(F)C1 + hydrogen peroxide (OO) -> OC1COC(F)C1 + N#CO; broken C-C in N#CC1COC(F)C1 117.0, O-O in hydrogen peroxide (OO) 50.1; formed C-O in OC1COC(F)C1 95.0, C-O in N#CO 117.6; ΔH 167.1 - 212.6 = -45.5 kcal/mol